## Acidities (calculated, gas phase, 298.15 K, ±0.4 kcal/mol)

### CC(C)C(O)C=CCl

ion formed: atom | deprotonation enthalpy (kcal/mol)
CC(C)C([O-])C=CCl: O | 363.1

### C=CCCPS

C=CCCP[S-]: S | 338.0

### CC1(N)OCCO1

CC1([NH-])OCCO1: N | 382.5